Calculated enthalpies of isomers of C11H12N2O3 (gas phase, 298.15 K, ±3 kJ/mol)

isomer: ΔH relative to the lowest isomer listed (kJ/mol)
CC(C)(C)c1cc(C(=O)O)nc2ocnc12: 0.0
O=C1NC(=O)[C@@H](c2ccncc2)[C@@H]1CCO: 10.7
O=C(N[C@@H]1CC[C@H]1C(=O)O)c1cccnc1: 58.4
NC(=O)CC(=O)O/N=C/Cc1ccccc1: 157.1
Nc1ccc([C@@H]2CC[C@H]([N+](=O)[O-])C2=O)cc1: 326.2